Reaction energies (computed, isolated molecules, 298.15 K, from a machine-learned potential, ±3 kJ/mol)

reaction                                                                ΔH (kJ/mol)  Gibbs energy of reaction (kJ/mol)
C=CN1CC(C(N)=O)CC1=O + hydrogen chloride, Cl ⇌ CC(Cl)N1CC(C(N)=O)CC1=O  -61          -14
C=CN1CC(C(N)=O)CC1=O + hydrogen, [H][H] ⇌ CCN1CC(C(N)=O)CC1=O           -109         -75
C=CN1CC(C)CC1=O + 1,3-butadiene, C=CC=C ⇌ CC1CC(=O)N(C2CC=CCC2)C1       -149         -89
C=CN1CC(C)CC1=O + hydrogen bromide, Br ⇌ CC1CC(=O)N(C(C)Br)C1           -70          -25
C=CN1CC(C2CC2)CC1=O + hydrogen, [H][H] ⇌ CCN1CC(C2CC2)CC1=O             -108         -74
C=CN1CC(C2CC2)CC1=O + hydrogen chloride, Cl ⇌ CC(Cl)N1CC(C2CC2)CC1=O    -60          -16
C=CN1CC(CN)CC1=O + water, O ⇌ CC(O)N1CC(CN)CC1=O                        -46          2
C=CN1CC(CN)CC1=O + bromine, BrBr ⇌ NCC1CC(=O)N(C(Br)CBr)C1              -108         -60